Conformers, computed (gas phase, atoms numbered as in the SMILES, hydrogens last, from a machine-learned potential, ±0.1 kcal/mol)

CC(C)COCOCS(C)(=O)=O:

conformer	shape	energy above the lowest (kcal/mol)
1	C1-C2-C4-O5 175°; C2-C4-O5-C6 -170°; C4-O5-C6-O7 72°; O5-C6-O7-C8 61°; C6-O7-C8-S9 -127°	0.00
2	C1-C2-C4-O5 -63°; C2-C4-O5-C6 -176°; C4-O5-C6-O7 68°; O5-C6-O7-C8 58°; C6-O7-C8-S9 -142°	0.24
3	C1-C2-C4-O5 177°; C2-C4-O5-C6 -174°; C4-O5-C6-O7 70°; O5-C6-O7-C8 74°; C6-O7-C8-S9 -85°	0.51
4	C1-C2-C4-O5 62°; C2-C4-O5-C6 172°; C4-O5-C6-O7 73°; O5-C6-O7-C8 -164°; C6-O7-C8-S9 92°	2.01
5	C1-C2-C4-O5 63°; C2-C4-O5-C6 -175°; C4-O5-C6-O7 70°; O5-C6-O7-C8 51°; C6-O7-C8-S9 62°	2.32

COc1ccc2c([N+](=O)[O-])c[nH]c2c1:

conformer	shape	energy above the lowest (kcal/mol)
1	C1-O2-C3-C4 179°; C6-C7-N8-O9 0°	0.00
2	C1-O2-C3-C4 0°; C6-C7-N8-O9 1°	0.48

NC(=O)c1cc2ccc(O)cc2o1:

conformer	shape	energy above the lowest (kcal/mol)
1	H14-N1-C2-O3 -1°; N1-C2-C4-C5 -180°; C8-C9-O10-H19 1°	0.00
2	H14-N1-C2-O3 179°; N1-C2-C4-C5 -180°; C8-C9-O10-H19 179°	0.14
3	H14-N1-C2-O3 -1°; N1-C2-C4-C5 0°; C8-C9-O10-H19 -180°	3.84
4	H14-N1-C2-O3 157°; N1-C2-C4-C5 -13°; C8-C9-O10-H19 0°	3.89